## Computed enthalpies of isomers of C12H13N5O3 (gas phase, 298.15 K, from a machine-learned potential, ±0.3 kcal/mol)

isomer	enthalpy above the lowest of these (kcal/mol)
CC(=O)c1c(C=O)nnnc1/N=C/[C@H]1C[C@@H]1C/C=N/O	0.0
CC(=O)c1c(C=O)nnnc1/N=C/[C@H]1C[C@@H]1C/C=N\O	4.0
CC(=O)c1c(C=O)nnnc1/N=C/[C@H]1C[C@H]1C/C=N\O	3.6
CC(=O)c1c(C=O)nnnc1/N=C/[C@H]1C[C@H]1C/C=N/O	2.6